Bond strengths, calculated (isolated molecules, 298.15 K, ±0.6 kcal/mol)

**COc1cccc(NC(=O)CC(=O)O)c1**

bond: radicals formed, bond dissociation enthalpy (kcal/mol)
C-O: [CH3] + [O]c1cccc(NC(=O)CC(=O)O)c1, 65.9
C-C: COc1cccc(N[C]=O)c1 + [CH2]C(=O)O, 84.1
C-N: COc1cccc([NH])c1 + O=[C]CC(=O)O, 87.1
C-C: [CH2]C(=O)Nc1cccc(OC)c1 + O=[C]O, 89.2
C-H: COc1cccc(NC(=O)[CH]C(=O)O)c1 + [H], 92.1
N-H: COc1cccc([N]C(=O)CC(=O)O)c1 + [H], 97.8
C-H: [CH2]Oc1cccc(NC(=O)CC(=O)O)c1 + [H], 97.9
C-O: C[O] + O=C(O)CC(=O)Nc1c[c]ccc1, 102.4
C-O: COc1cccc(NC(=O)C[C]=O)c1 + [OH], 110.5
O-H: COc1cccc(NC(=O)CC([O])=O)c1 + [H], 111.9
C-H: COc1[c]c(NC(=O)CC(=O)O)ccc1 + [H], 112.7
C-H: COc1c[c]cc(NC(=O)CC(=O)O)c1 + [H], 112.8
C-N: COc1c[c]ccc1 + [NH]C(=O)CC(=O)O, 113.4
C-H: COc1[c]ccc(NC(=O)CC(=O)O)c1 + [H], 114.1
C-H: COc1cc[c]c(NC(=O)CC(=O)O)c1 + [H], 114.5

**CCOc1c(N(O)C(=O)C2(CC)CCCO2)n[nH]c1C(F)(F)F**

N-O: CCOc1c([N]C(=O)C2(CC)CCCO2)n[nH]c1C(F)(F)F + [OH], 54.2
C-O: [CH2]C + CCC1(C(=O)N(O)c2n[nH]c(C(F)(F)F)c2[O])CCCO1, 64.4
C-N: CCOc1c([N]O)n[nH]c1C(F)(F)F + CCC1([C]=O)CCCO1, 67.6
C-C: CCOc1c(N(O)C(=O)[C]2CCCO2)n[nH]c1C(F)(F)F + [CH2]C, 75.7
O-H: CCOc1c(N([O])C(=O)C2(CC)CCCO2)n[nH]c1C(F)(F)F + [H], 84.2
C-C: CCOc1c(N(O)[C]=O)n[nH]c1C(F)(F)F + CC[C]1CCCO1, 85.6
C-N: CCOc1[c]n[nH]c1C(F)(F)F + CCC1(C(=O)[N]O)CCCO1, 88.8
C-C: [CH3] + [CH2]Oc1c(N(O)C(=O)C2(CC)CCCO2)n[nH]c1C(F)(F)F, 90.1
C-C: [CH2]C1(C(=O)N(O)c2n[nH]c(C(F)(F)F)c2OCC)CCCO1 + [CH3], 91.0
C-H: CCOc1c(N(O)C(=O)C2(CC)CC[CH]O2)n[nH]c1C(F)(F)F + [H], 94.7
N-H: CCOC1=C(C(F)(F)F)[N]N=C1N(O)C(=O)C1(CC)CCCO1 + [H], 95.2
C-H: C[CH]Oc1c(N(O)C(=O)C2(CC)CCCO2)n[nH]c1C(F)(F)F + [H], 96.3
C-H: CCOc1c(N(O)C(=O)C2(CC)[CH]CCO2)n[nH]c1C(F)(F)F + [H], 99.3
C-H: CCOc1c(N(O)C(=O)C2(CC)C[CH]CO2)n[nH]c1C(F)(F)F + [H], 99.9
C-H: C[CH]C1(C(=O)N(O)c2n[nH]c(C(F)(F)F)c2OCC)CCCO1 + [H], 100.4
C-H: [CH2]CC1(C(=O)N(O)c2n[nH]c(C(F)(F)F)c2OCC)CCCO1 + [H], 101.8
C-H: [CH2]COc1c(N(O)C(=O)C2(CC)CCCO2)n[nH]c1C(F)(F)F + [H], 102.9
C-O: CC[O] + CCC1(C(=O)N(O)c2[c]c(C(F)(F)F)[nH]n2)CCCO1, 106.5
C-C: CCOc1[c][nH]nc1N(O)C(=O)C1(CC)CCCO1 + F[C](F)F, 113.3
C-F: CCOc1c(N(O)C(=O)C2(CC)CCCO2)n[nH]c1[C](F)F + [F], 119.7

**CSc1cnc(C)nc1**

C-S: [CH3] + Cc1ncc([S])cn1, 67.1
C-S: C[S] + Cc1nc[c]cn1, 87.2
C-H: [CH2]c1ncc(SC)cn1 + [H], 91.1
C-H: [CH2]Sc1cnc(C)nc1 + [H], 94.3
C-C: CSc1cn[c]nc1 + [CH3], 103.2
C-H: CSc1[c]nc(C)nc1 + [H], 105.3

**COCC(CN)CC(F)F**

C-C: COC[CH]CC(F)F + [CH2]N, 82.0
C-O: [CH3] + NCC(C[O])CC(F)F, 83.8
C-C: [CH2]OC + NC[CH]CC(F)F, 86.2
C-N: [CH2]C(COC)CC(F)F + [NH2], 86.6
C-O: C[O] + [CH2]C(CN)CC(F)F, 86.7
C-C: COC[CH]CN + [CH2]C(F)F, 92.8
C-H: COCC([CH]N)CC(F)F + [H], 93.4
C-H: CO[CH]C(CN)CC(F)F + [H], 95.4
C-C: [CH2]C(CN)COC + F[CH]F, 96.3
C-H: [CH2]OCC(CN)CC(F)F + [H], 96.4
C-H: COC[C](CN)CC(F)F + [H], 98.9
N-H: COCC(C[NH])CC(F)F + [H], 100.0
C-H: COCC([CH]C(F)F)CN + [H], 101.1
C-H: COCC(CN)C[C](F)F + [H], 101.2
C-F: COCC(CN)C[CH]F + [F], 121.5

**O=Cc1cccc(NC(=O)CC2CC2)c1**

C-N: [NH]c1cccc(C=O)c1 + O=[C]CC1CC1, 85.5
C-C: O=[C]Nc1cccc(C=O)c1 + [CH2]C1CC1, 86.1
C-H: O=Cc1cccc(NC(=O)[CH]C2CC2)c1 + [H], 91.1
C-H: O=[C]c1cccc(NC(=O)CC2CC2)c1 + [H], 91.3
C-C: [CH2]C(=O)Nc1cccc(C=O)c1 + [CH]1CC1, 96.1
N-H: O=Cc1cccc([N]C(=O)CC2CC2)c1 + [H], 98.8
C-C: [CH]=O + O=C(CC1CC1)Nc1c[c]ccc1, 99.6
C-H: O=Cc1cccc(NC(=O)C[C]2CC2)c1 + [H], 106.3
C-H: O=Cc1cccc(NC(=O)CC2[CH]C2)c1 + [H], 108.9
C-N: O=Cc1c[c]ccc1 + [NH]C(=O)CC1CC1, 111.9
C-H: O=Cc1c[c]cc(NC(=O)CC2CC2)c1 + [H], 112.9
C-H: O=Cc1cc[c]c(NC(=O)CC2CC2)c1 + [H], 113.3
C-H: O=Cc1[c]ccc(NC(=O)CC2CC2)c1 + [H], 114.1
C-H: O=Cc1[c]c(NC(=O)CC2CC2)ccc1 + [H], 115.3

**CN(C)CC(=O)CCCO**

C-N: C[N]C + [CH2]C(=O)CCCO, 75.5
C-C: [CH2]N(C)C + O=[C]CCCO, 76.9
C-H: CN(C)[CH]C(=O)CCCO + [H], 78.4
C-N: [CH3] + C[N]CC(=O)CCCO, 78.5
C-C: CN(C)C[C]=O + [CH2]CCO, 85.5
C-C: [CH2]C(=O)CN(C)C + [CH2]CO, 86.3
C-C: [CH2]CC(=O)CN(C)C + [CH2]O, 89.5
C-H: CN(C)CC(=O)[CH]CCO + [H], 92.2
C-H: [CH2]N(C)CC(=O)CCCO + [H], 94.3
C-H: CN(C)CC(=O)CC[CH]O + [H], 94.5
C-O: [CH2]CCC(=O)CN(C)C + [OH], 97.2
C-H: CN(C)CC(=O)C[CH]CO + [H], 98.4
O-H: CN(C)CC(=O)CCC[O] + [H], 106.4

**C=CCNS(=O)(=O)c1cccc(OC(C)=O)c1**

N-S: C=CC[NH] + CC(=O)Oc1cccc([S](=O)=O)c1, 75.7
C-N: [CH2]C=C + CC(=O)Oc1cccc(S([NH])(=O)=O)c1, 75.9
C-O: C=CCNS(=O)(=O)c1cccc([O])c1 + C[C]=O, 78.4
C-H: C=C[CH]NS(=O)(=O)c1cccc(OC(C)=O)c1 + [H], 81.2
C-S: C=CCN[S](=O)=O + CC(=O)Oc1c[c]ccc1, 85.7
C-C: C=CCNS(=O)(=O)c1cccc(O[C]=O)c1 + [CH3], 96.0
C-C: [CH]=C + [CH2]NS(=O)(=O)c1cccc(OC(C)=O)c1, 96.2
C-H: [CH2]C(=O)Oc1cccc(S(=O)(=O)NCC=C)c1 + [H], 98.5
C-O: C=CCNS(=O)(=O)c1c[c]ccc1 + CC([O])=O, 100.6
N-H: C=CC[N]S(=O)(=O)c1cccc(OC(C)=O)c1 + [H], 102.5
C-H: C=[C]CNS(=O)(=O)c1cccc(OC(C)=O)c1 + [H], 109.6
C-H: [CH]=CCNS(=O)(=O)c1cccc(OC(C)=O)c1 + [H], 112.1
C-H: C=CCNS(=O)(=O)c1c[c]cc(OC(C)=O)c1 + [H], 113.4
C-H: C=CCNS(=O)(=O)c1[c]c(OC(C)=O)ccc1 + [H], 114.4
C-H: C=CCNS(=O)(=O)c1cc[c]c(OC(C)=O)c1 + [H], 115.1
C-H: C=CCNS(=O)(=O)c1[c]ccc(OC(C)=O)c1 + [H], 115.3

**NC(CS)[N+](=O)[O-]**

C-N: N[CH]CS + O=[N+][O-], 58.1
C-C: N[CH][N+](=O)[O-] + [CH2]S, 70.9
C-S: [CH2]C(N)[N+](=O)[O-] + [SH], 76.2
C-H: N[C](CS)[N+](=O)[O-] + [H], 83.5
S-H: NC(C[S])[N+](=O)[O-] + [H], 88.0
C-N: [NH2] + O=[N+]([O-])[CH]CS, 88.2
C-H: NC([CH]S)[N+](=O)[O-] + [H], 94.9
N-H: [NH]C(CS)[N+](=O)[O-] + [H], 105.1